Calculated conformers (gas phase, atoms numbered as in the SMILES, hydrogens last, from a machine-learned potential, ±0.4 kJ/mol)

O[C@@H]1C[C@@H](OC[C@@H]2CC[C@@H](Cl)[C@@H]3COCN[C@@H]23)CC[C@H](Cl)N1

conformer: shape, relative energy (kJ/mol)
1: H23-O1-C2-C3 171°; C3-C4-O5-C6 -65°; C4-O5-C6-C7 -147°; O5-C6-C7-C8 -151°; C6 on C7 equatorial; Cl11 on C10 equatorial; C13 on C12 equatorial; N16 on C17 equatorial; C10 on C12 equatorial; C7 on C17 equatorial, 0.00
2: H23-O1-C2-C3 170°; C3-C4-O5-C6 -64°; C4-O5-C6-C7 -167°; O5-C6-C7-C8 69°; C6 on C7 equatorial; Cl11 on C10 equatorial; C13 on C12 equatorial; N16 on C17 equatorial; C10 on C12 equatorial; C7 on C17 equatorial, 7.59
3: H23-O1-C2-C3 172°; C3-C4-O5-C6 -154°; C4-O5-C6-C7 -176°; O5-C6-C7-C8 -57°; C6 on C7 equatorial; Cl11 on C10 equatorial; C13 on C12 equatorial; N16 on C17 equatorial; C10 on C12 equatorial; C7 on C17 equatorial, 12.95
4: H23-O1-C2-C3 165°; C3-C4-O5-C6 -78°; C4-O5-C6-C7 -176°; O5-C6-C7-C8 -56°; C6 on C7 equatorial; Cl11 on C10 equatorial; C13 on C12 equatorial; N16 on C17 equatorial; C10 on C12 equatorial; C7 on C17 equatorial, 14.63
5: H23-O1-C2-C3 166°; C3-C4-O5-C6 -81°; C4-O5-C6-C7 -79°; O5-C6-C7-C8 -53°; C6 on C7 equatorial; Cl11 on C10 equatorial; C13 on C12 equatorial; N16 on C17 equatorial; C10 on C12 equatorial; C7 on C17 equatorial, 18.10

O[C@@H]1C[C@@H](OC[C@@H]2CC[C@H](Cl)[C@H]3COCN[C@H]23)CC[C@@H](Cl)N1

1: H23-O1-C2-C3 173°; C3-C4-O5-C6 -84°; C4-O5-C6-C7 179°; O5-C6-C7-C8 70°; C6 on C7 axial; Cl11 on C10 equatorial; C13 on C12 equatorial; N16 on C17 equatorial; C10 on C12 equatorial; C7 on C17 equatorial, 0.00
2: H23-O1-C2-C3 174°; C3-C4-O5-C6 -86°; C4-O5-C6-C7 171°; O5-C6-C7-C8 -61°; C6 on C7 axial; Cl11 on C10 equatorial; C13 on C12 equatorial; N16 on C17 equatorial; C10 on C12 equatorial; C7 on C17 equatorial, 12.46
3: H23-O1-C2-C3 83°; C3-C4-O5-C6 -79°; C4-O5-C6-C7 158°; O5-C6-C7-C8 59°; C6 on C7 axial; Cl11 on C10 equatorial; C13 on C12 equatorial; N16 on C17 equatorial; C10 on C12 equatorial; C7 on C17 equatorial, 13.70
4: H23-O1-C2-C3 170°; C3-C4-O5-C6 -74°; C4-O5-C6-C7 -65°; O5-C6-C7-C8 -50°; C6 on C7 axial; Cl11 on C10 equatorial; C13 on C12 equatorial; N16 on C17 equatorial; C10 on C12 equatorial; C7 on C17 equatorial, 18.13
5: H23-O1-C2-C3 168°; C3-C4-O5-C6 -85°; C4-O5-C6-C7 168°; O5-C6-C7-C8 62°, 34.17

O[C@@H]1C[C@@H]1CCCc1nnon1

1: H13-O1-C2-C3 150°; C3-C4-C5-C6 -179°; C4-C5-C6-C7 60°; C5-C6-C7-C8 69°; C6-C7-C8-N9 69°; hydrogen bond O1-H···N12 2.08 Å, 0.00
2: H13-O1-C2-C3 -73°; C3-C4-C5-C6 -164°; C4-C5-C6-C7 62°; C5-C6-C7-C8 176°; C6-C7-C8-N9 -67°, 5.31
3: H13-O1-C2-C3 -72°; C3-C4-C5-C6 -151°; C4-C5-C6-C7 180°; C5-C6-C7-C8 64°; C6-C7-C8-N9 63°, 5.59
4: H13-O1-C2-C3 -71°; C3-C4-C5-C6 -147°; C4-C5-C6-C7 -56°; C5-C6-C7-C8 -58°; C6-C7-C8-N9 -66°, 6.14
5: H13-O1-C2-C3 -74°; C3-C4-C5-C6 -151°; C4-C5-C6-C7 -176°; C5-C6-C7-C8 -178°; C6-C7-C8-N9 71°, 7.24

O[C@@H]1C[C@H]1CCCc1nnon1

1: H13-O1-C2-C3 149°; C3-C4-C5-C6 144°; C4-C5-C6-C7 67°; C5-C6-C7-C8 -71°; C6-C7-C8-N9 -49°, 0.00
2: H13-O1-C2-C3 -75°; C3-C4-C5-C6 154°; C4-C5-C6-C7 -178°; C5-C6-C7-C8 64°; C6-C7-C8-N9 62°, 0.30
3: H13-O1-C2-C3 -73°; C3-C4-C5-C6 148°; C4-C5-C6-C7 58°; C5-C6-C7-C8 59°; C6-C7-C8-N9 66°, 0.36
4: H13-O1-C2-C3 -76°; C3-C4-C5-C6 -81°; C4-C5-C6-C7 177°; C5-C6-C7-C8 64°; C6-C7-C8-N9 63°, 1.70
5: H13-O1-C2-C3 -75°; C3-C4-C5-C6 156°; C4-C5-C6-C7 -178°; C5-C6-C7-C8 -178°; C6-C7-C8-N9 68°, 1.77